Distorted molecules: computed positions (Å), relaxed positions (Å), forces (eV/Å, ±0.009) and work on the way back, half of force times distance (eV); atoms in the order of the SMILES, hydrogens last

COC(=O)[C@@H](CCC(=O)O)OC(C)=O

atom	x (Å)	y (Å)	z (Å)	x0 (Å)	y0 (Å)	z0 (Å)	Fx (eV/Å)	Fy (eV/Å)	Fz (eV/Å)	work (eV)
C1	2.385	2.590	-0.378	2.418	2.575	-0.375	1.177	-1.565	-0.072	0.031
O2	1.210	1.920	-0.808	1.205	1.939	-0.800	-0.185	0.571	0.004	0.006
C3	0.621	1.222	0.152	0.613	1.198	0.141	-1.681	-0.921	-2.248	0.030
O4	1.013	1.020	1.236	1.043	1.030	1.251	1.354	0.066	2.697	0.041
C5	-0.622	0.545	-0.396	-0.647	0.558	-0.416	-1.670	1.364	-0.959	0.039
C6	-0.326	-0.591	-1.335	-0.318	-0.606	-1.336	0.890	-0.629	0.872	0.008
C7	0.486	-1.697	-0.639	0.468	-1.702	-0.638	-1.024	-0.473	0.238	0.011
C8	0.795	-2.858	-1.599	0.790	-2.837	-1.566	0.525	1.420	3.003	0.063
O9	0.559	-2.859	-2.754	0.542	-2.877	-2.743	-0.304	-0.531	-1.680	-0.002
O10	1.446	-3.836	-0.912	1.418	-3.841	-0.922	-0.342	-0.303	-1.124	0.011
O11	-1.445	0.039	0.647	-1.432	0.049	0.655	0.160	0.253	0.702	0.005
C12	-1.958	0.978	1.493	-1.959	0.996	1.467	0.224	2.145	-1.644	0.041
C13	-2.690	0.369	2.618	-2.665	0.370	2.627	0.639	-0.285	0.221	0.009
O14	-1.850	2.188	1.272	-1.852	2.174	1.251	-0.018	-2.211	0.499	0.010
H15	2.220	3.249	0.437	2.212	3.257	0.444	-0.423	0.590	0.610	0.006
H16	2.757	3.096	-1.238	2.783	3.112	-1.242	0.233	0.415	-0.461	0.007
H17	3.114	1.819	-0.049	3.140	1.831	-0.050	-0.291	0.583	-0.185	0.000
H18	-1.226	1.318	-0.953	-1.203	1.324	-0.955	0.720	-0.618	0.530	0.006
H19	-1.233	-0.986	-1.735	-1.251	-1.010	-1.725	-0.702	-0.265	-0.124	0.009
H20	0.225	-0.206	-2.161	0.244	-0.224	-2.188	0.495	0.317	-0.669	0.011
H21	1.423	-1.287	-0.246	1.413	-1.331	-0.234	-0.096	-0.285	-0.035	0.007
H22	-0.107	-2.096	0.241	-0.080	-2.102	0.214	0.830	0.367	-0.957	0.023
H23	1.587	-4.521	-1.587	1.598	-4.518	-1.586	0.173	-0.012	0.379	0.001
H24	-1.931	-0.128	3.221	-1.935	-0.155	3.239	-0.158	-0.130	0.160	0.004
H25	-3.145	1.153	3.187	-3.154	1.141	3.212	-0.367	0.211	0.262	0.004
H26	-3.393	-0.374	2.269	-3.392	-0.358	2.274	-0.160	-0.069	-0.020	-0.001

Sum of the work: 0.379 eV. Energy above the relaxed shape: 0.380 eV

C=CC[C@@H](C=O)/C=C\CCl

atom	x (Å)	y (Å)	z (Å)	x0 (Å)	y0 (Å)	z0 (Å)	Fx (eV/Å)	Fy (eV/Å)	Fz (eV/Å)	work (eV)
C1	-3.053	-0.077	1.456	-3.062	-0.076	1.458	-2.547	-1.690	0.302	0.011
C2	-1.994	0.653	1.488	-1.947	0.652	1.417	3.192	2.809	-1.989	0.144
C3	-0.589	0.087	1.358	-0.571	0.063	1.423	0.509	-1.110	2.331	0.094
C4	0.244	0.342	0.135	0.188	0.324	0.121	-3.009	0.148	-3.001	0.104
C5	0.473	1.855	-0.091	0.529	1.793	-0.067	1.585	-4.691	-1.860	0.167
O6	0.455	2.570	0.819	0.402	2.632	0.789	-0.496	3.696	2.859	0.085
C7	1.517	-0.398	0.069	1.491	-0.424	0.077	0.400	-0.785	-1.384	-0.001
C8	2.021	-1.086	-1.009	2.004	-1.078	-0.969	-1.340	1.049	1.742	0.050
C9	1.353	-1.263	-2.336	1.341	-1.233	-2.294	-1.136	1.933	1.344	0.064
Cl10	1.884	0.075	-3.434	1.885	0.050	-3.434	-0.061	-0.378	-0.075	0.005
H11	-3.074	-1.159	1.483	-3.024	-1.156	1.511	0.372	-0.027	0.022	0.010
H12	-4.026	0.366	1.451	-4.038	0.386	1.445	-0.431	0.292	-0.003	0.006
H13	-2.076	1.776	1.308	-2.011	1.733	1.369	0.070	-1.516	0.712	0.057
H14	0.017	0.473	2.209	0.010	0.488	2.245	-0.376	-0.233	-0.257	-0.005
H15	-0.625	-1.027	1.499	-0.635	-1.014	1.583	-0.140	0.905	-0.033	0.005
H16	-0.397	-0.007	-0.763	-0.431	0.041	-0.735	0.863	0.591	1.026	0.014
H17	0.956	2.008	-1.055	0.946	2.044	-1.059	-0.210	0.920	-0.680	0.019
H18	2.054	-0.366	0.994	2.078	-0.374	0.987	0.626	-0.169	0.293	0.007
H19	2.946	-1.578	-0.827	2.985	-1.525	-0.872	0.695	-0.322	-0.231	0.010
H20	1.604	-2.192	-2.735	1.604	-2.175	-2.764	0.439	-1.267	-1.011	0.004
H21	0.243	-1.161	-2.258	0.262	-1.150	-2.237	0.996	-0.154	-0.106	0.008

Sum of the work: 0.857 eV. Energy above the relaxed shape: 0.881 eV

CN(CCl)C(=O)C[N+](=O)[O-]

atom	x (Å)	y (Å)	z (Å)	x0 (Å)	y0 (Å)	z0 (Å)	Fx (eV/Å)	Fy (eV/Å)	Fz (eV/Å)	work (eV)
C1	0.577	2.111	-0.376	0.606	2.134	-0.398	-1.584	3.956	1.201	0.009
N2	0.203	0.814	-0.087	0.111	0.815	-0.035	-6.239	0.709	6.368	0.453
C3	-0.947	0.714	1.027	-0.852	0.754	1.003	2.776	-1.005	-1.658	0.132
Cl4	-2.572	0.902	0.408	-2.543	1.017	0.402	-0.097	0.041	-0.233	0.002
C5	0.450	-0.221	-0.798	0.431	-0.251	-0.826	0.280	-2.264	-1.555	0.053
O6	1.216	-0.130	-1.729	1.224	-0.186	-1.743	0.691	-1.130	-1.153	0.042
C7	-0.318	-1.551	-0.487	-0.262	-1.584	-0.554	2.365	-1.368	-2.846	0.184
N8	0.448	-2.417	0.463	0.526	-2.398	0.423	2.120	-0.868	-0.860	0.092
O9	0.810	-3.632	-0.058	0.812	-3.535	0.106	-1.176	4.982	3.432	0.522
O10	0.763	-1.748	1.530	0.808	-1.863	1.488	-0.330	-3.665	-2.541	0.257
H11	1.129	2.576	0.504	1.119	2.581	0.451	-0.702	-0.389	-1.279	0.036
H12	1.164	1.916	-1.167	1.299	2.023	-1.224	2.834	0.521	-2.797	0.299
H13	-0.266	2.896	-0.812	-0.226	2.771	-0.698	1.585	-2.242	1.448	0.254
H14	-0.694	1.541	1.636	-0.667	1.550	1.714	-0.135	0.617	0.817	0.033
H15	-0.825	-0.259	1.550	-0.843	-0.201	1.510	-0.199	1.024	-0.353	0.039
H16	-1.252	-1.456	-0.008	-1.262	-1.487	-0.140	-1.297	0.208	-0.229	0.018
H17	-0.234	-2.090	-1.528	-0.280	-2.143	-1.480	-0.894	0.873	2.236	0.051

Sum of the work: 2.476 eV. Energy above the relaxed shape: 2.686 eV

COC/C=C(\C)c1ccc(C(F)(F)F)cc1

atom	x (Å)	y (Å)	z (Å)	x0 (Å)	y0 (Å)	z0 (Å)	Fx (eV/Å)	Fy (eV/Å)	Fz (eV/Å)	work (eV)
C1	-3.117	2.799	0.652	-3.058	2.794	0.699	5.364	0.834	3.553	0.240
O2	-3.685	1.690	0.342	-3.785	1.625	0.392	-4.081	-6.285	-2.097	0.356
C3	-3.174	0.366	0.871	-3.207	0.470	0.977	-3.290	3.971	4.977	0.525
C4	-1.913	0.152	0.313	-1.925	0.093	0.302	3.778	-1.933	0.734	0.030
C5	-0.724	-0.162	1.016	-0.724	-0.101	0.868	-2.981	1.542	-4.815	0.403
C6	-0.403	-0.062	2.426	-0.464	-0.004	2.346	-7.352	2.035	-0.513	0.304
C7	0.388	-0.416	0.112	0.437	-0.466	0.020	1.247	1.346	-3.850	0.174
C8	0.561	0.169	-1.404	0.580	0.050	-1.271	12.607	-11.592	9.964	1.472
C9	1.671	-0.307	-2.077	1.663	-0.296	-2.067	-5.556	4.960	-1.708	0.041
C10	2.578	-1.102	-1.629	2.627	-1.170	-1.577	5.730	-4.577	2.456	0.360
C11	3.854	-1.569	-2.246	3.829	-1.513	-2.402	0.568	4.627	-5.957	0.587
F12	4.984	-0.691	-2.004	4.887	-0.753	-2.077	-2.490	-2.396	0.051	0.193
F13	3.606	-1.335	-3.697	3.612	-1.334	-3.709	0.775	-0.274	2.235	-0.011
F14	4.204	-2.793	-2.223	4.205	-2.787	-2.229	0.476	-0.861	1.315	-0.006
C15	2.526	-1.602	-0.416	2.512	-1.684	-0.290	-2.983	-0.143	7.545	0.502
C16	1.403	-1.187	0.574	1.430	-1.327	0.501	2.494	-0.173	-5.479	0.246
H17	-3.497	3.641	0.229	-3.571	3.624	0.223	-1.686	2.088	-1.262	0.048
H18	-2.988	2.922	1.741	-3.029	2.963	1.781	-0.648	0.366	0.274	0.026
H19	-2.060	2.768	0.388	-2.032	2.742	0.326	0.649	0.363	-0.544	0.021
H20	-4.002	-0.403	0.834	-3.943	-0.322	0.837	1.009	1.061	-0.679	0.072
H21	-3.114	0.651	2.071	-3.079	0.622	2.052	0.070	-1.080	-2.536	0.041
H22	-1.972	0.158	-0.774	-2.017	-0.035	-0.771	0.629	-0.199	0.119	0.005
H23	-1.314	0.499	2.912	-1.256	0.528	2.864	2.021	-0.933	-0.471	0.056
H24	-0.347	-0.961	2.831	-0.386	-0.994	2.798	0.476	-3.910	2.166	0.019
H25	0.425	0.441	2.449	0.477	0.513	2.533	4.705	2.919	0.946	0.267
H26	-0.116	0.614	-1.665	-0.153	0.748	-1.651	-12.279	8.920	-5.702	0.785
H27	1.802	0.110	-3.004	1.761	0.114	-3.061	0.275	0.715	-2.348	0.063
H28	3.275	-2.189	0.123	3.262	-2.363	0.089	0.014	-0.013	-0.933	0.017
H29	1.270	-1.589	1.495	1.351	-1.736	1.497	0.455	-1.373	2.558	0.122

Sum of the work: 6.958 eV. Energy above the relaxed shape: 6.857 eV

C[S@@](=O)CSC[SiH3]

atom	x (Å)	y (Å)	z (Å)	x0 (Å)	y0 (Å)	z0 (Å)	Fx (eV/Å)	Fy (eV/Å)	Fz (eV/Å)	work (eV)
C1	1.133	-2.352	0.970	1.145	-2.353	0.981	-0.290	1.105	0.018	-0.002
S2	-0.492	-2.235	0.178	-0.466	-2.231	0.210	0.408	0.549	0.648	0.017
O3	-1.297	-1.342	1.055	-1.290	-1.370	1.093	-0.039	-0.353	-0.057	0.004
C4	0.065	-1.221	-1.205	0.041	-1.221	-1.222	-0.537	0.329	-0.632	0.012
S5	0.788	0.408	-0.854	0.726	0.393	-0.844	-1.305	-0.280	0.228	0.044
C6	-0.795	1.300	-0.479	-0.775	1.329	-0.483	1.227	0.848	-0.079	0.025
Si7	-0.337	2.987	0.265	-0.318	2.990	0.261	0.453	-0.431	-0.025	0.004
H8	0.984	-2.872	1.900	0.992	-2.880	1.919	-0.068	-0.170	0.364	0.004
H9	1.802	-2.909	0.337	1.814	-2.922	0.336	0.309	-0.135	-0.258	0.003
H10	1.478	-1.302	1.153	1.522	-1.348	1.161	-0.237	-0.966	-0.181	0.016
H11	-0.823	-1.121	-1.852	-0.852	-1.117	-1.837	0.271	0.215	0.302	-0.001
H12	0.756	-1.824	-1.768	0.786	-1.797	-1.771	0.561	-0.231	-0.188	0.006
H13	-1.343	1.444	-1.400	-1.348	1.472	-1.401	-0.158	-0.079	-0.265	-0.001
H14	-1.387	0.780	0.249	-1.370	0.768	0.235	-0.094	-0.520	0.211	0.001
H15	-1.534	3.800	0.436	-1.543	3.801	0.392	-0.282	0.180	-0.045	0.002
H16	0.288	2.775	1.588	0.297	2.795	1.585	-0.049	-0.004	-0.068	0.000
H17	0.652	3.689	-0.593	0.638	3.693	-0.618	-0.170	-0.058	0.027	0.001

Sum of the work: 0.133 eV. Energy above the relaxed shape: 0.134 eV